Conformers of CC(C)(C)[C@@H]1CC[C@H]1[N+](=O)[O-] (computed, gas phase, atoms numbered as in the SMILES, hydrogens last, machine-learned potential, ±0.1 kcal/mol)

| conformer | shape | energy above the lowest (kcal/mol) |
| --- | --- | --- |
| 1 | C1-C2-C5-C6 54°; C7-C8-N9-O10 48° | 0.00 |
| 2 | C1-C2-C5-C6 -69°; C7-C8-N9-O10 33° | 1.90 |